Enthalpies of homolysis of CC=C=CO, computed (gas phase, 298.15 K, ±0.4 kcal/mol)

| bond | radicals formed | enthalpy of homolysis (kcal/mol) |
| --- | --- | --- |
| C-C | [CH3] + [CH]=C=CO | 77.1 |
| C-O | [CH]=C=CC + [OH] | 83.9 |
| C-H | [CH2]C=C=CO + [H] | 88.3 |
| C-H | C[C]=C=CO + [H] | 84.7 |
| C-H | CC=C=[C]O + [H] | 96.7 |
| O-H | CC=C=C[O] + [H] | 84.4 |